**Enthalpies of homolysis, computed (isolated molecules, 298.15 K, ±0.02 eV)**

C#CC1CCC(=O)C(C=C)C1:

| bond | radicals formed | enthalpy of homolysis (eV) |
| --- | --- | --- |
| C-H | [C]#CC1CCC(=O)C(C=C)C1 + hydrogen atom, [H] | 5.772 |
| C-C | [C]#C + C=CC1C[CH]CCC1=O | 5.395 |
| C-H | [CH]=CC1CC(C#C)CCC1=O + hydrogen atom, [H] | 4.806 |
| C-H | C#CC1CCC(=O)C([C]=C)C1 + hydrogen atom, [H] | 4.744 |
| C-H | C#CC1[CH]C(C=C)C(=O)CC1 + hydrogen atom, [H] | 4.356 |
| C-H | C#CC1[CH]CC(=O)C(C=C)C1 + hydrogen atom, [H] | 4.339 |
| C-H | C#CC1C[CH]C(=O)C(C=C)C1 + hydrogen atom, [H] | 4.007 |
| C-C | C#CC1C[CH]C(=O)CC1 + vinyl radical, [CH]=C | 3.976 |
| C-H | C#C[C]1CCC(=O)C(C=C)C1 + hydrogen atom, [H] | 3.807 |
| C-H | C#CC1CCC(=O)[C](C=C)C1 + hydrogen atom, [H] | 3.437 |

C#CC1CCC(=O)C(CN)C1:

| bond | radicals formed | enthalpy of homolysis (eV) |
| --- | --- | --- |
| C-H | [C]#CC1CCC(=O)C(CN)C1 + hydrogen atom, [H] | 5.764 |
| C-C | [C]#C + NCC1C[CH]CCC1=O | 5.401 |
| N-H | C#CC1CCC(=O)C(C[NH])C1 + hydrogen atom, [H] | 4.360 |
| C-H | C#CC1[CH]CC(=O)C(CN)C1 + hydrogen atom, [H] | 4.342 |
| C-H | C#CC1[CH]C(CN)C(=O)CC1 + hydrogen atom, [H] | 4.342 |
| C-H | C#CC1C[CH]C(=O)C(CN)C1 + hydrogen atom, [H] | 4.030 |
| C-H | C#CC1CCC(=O)C([CH]N)C1 + hydrogen atom, [H] | 4.021 |
| C-H | C#CC1CCC(=O)[C](CN)C1 + hydrogen atom, [H] | 3.914 |
| C-H | C#C[C]1CCC(=O)C(CN)C1 + hydrogen atom, [H] | 3.808 |
| C-N | C#CC1CCC(=O)C([CH2])C1 + amino radical, [NH2] | 3.781 |
| C-C | C#CC1C[CH]C(=O)CC1 + [CH2]N | 3.288 |

C#CC1CCC(=O)C(CO)C1:

| bond | radicals formed | enthalpy of homolysis (eV) |
| --- | --- | --- |
| C-H | [C]#CC1CCC(=O)C(CO)C1 + hydrogen atom, [H] | 5.770 |
| C-C | [C]#C + O=C1CC[CH]CC1CO | 5.403 |
| O-H | C#CC1CCC(=O)C(C[O])C1 + hydrogen atom, [H] | 4.653 |
| C-H | C#CC1[CH]C(CO)C(=O)CC1 + hydrogen atom, [H] | 4.351 |
| C-H | C#CC1[CH]CC(=O)C(CO)C1 + hydrogen atom, [H] | 4.346 |
| C-O | C#CC1CCC(=O)C([CH2])C1 + hydroxyl radical, [OH] | 4.194 |
| C-H | C#CC1CCC(=O)C([CH]O)C1 + hydrogen atom, [H] | 4.124 |
| C-H | C#CC1C[CH]C(=O)C(CO)C1 + hydrogen atom, [H] | 4.105 |
| C-H | C#CC1CCC(=O)[C](CO)C1 + hydrogen atom, [H] | 3.943 |
| C-H | C#C[C]1CCC(=O)C(CO)C1 + hydrogen atom, [H] | 3.816 |
| C-C | C#CC1C[CH]C(=O)CC1 + [CH2]O | 3.515 |